# Calculated vibrations (isolated molecules, harmonic)

## C(=C/[C@@H]1C[C@H]1Oc1ccccc1)/c1ccco1, C15H14O2

Frequencies (harmonic, cm-1): 16, 40, 46, 59, 81, 137, 162, 220, 238, 269, 318, 343, 389, 422, 471, 513, 531, 589, 601, 604, 622, 674, 705, 738, 747, 761, 766, 795, 822, 838, 859, 879, 886, 901, 906, 920, 943, 979, 980, 996, 1014, 1020, 1034, 1044, 1053, 1084, 1101, 1106, 1109, 1133, 1169, 1187, 1189, 1193, 1230, 1242, 1259, 1279, 1316, 1322, 1328, 1357, 1405, 1429, 1441, 1489, 1492, 1530, 1537, 1602, 1638, 1651, 1696, 3138, 3144, 3148, 3180, 3181, 3189, 3202, 3210, 3219, 3219, 3246, 3256, 3268, 3291
Zero-point energy: 6.840 eV
Entropy at 298.15 K (vibrations below 60 cm^-1 counted as 60): 503.3 J/(mol K)
Rotational constants (GHz): 0.610, 0.415, 0.275

## C(=C\[C@@H]1C[C@@H]1Oc1ccccc1)/c1ccco1, C15H14O2

Frequencies (harmonic, cm-1): 20, 35, 40, 72, 84, 128, 151, 202, 250, 290, 304, 339, 382, 408, 419, 488, 515, 574, 604, 620, 647, 689, 702, 744, 748, 765, 775, 804, 815, 833, 854, 867, 875, 899, 902, 911, 948, 978, 983, 996, 1013, 1021, 1031, 1046, 1054, 1063, 1102, 1103, 1131, 1168, 1171, 1180, 1188, 1190, 1221, 1242, 1281, 1284, 1297, 1324, 1329, 1356, 1386, 1409, 1428, 1489, 1492, 1531, 1537, 1611, 1639, 1652, 1712, 3140, 3151, 3160, 3168, 3179, 3183, 3190, 3204, 3211, 3222, 3248, 3258, 3268, 3292
Zero-point energy: 6.833 eV
Entropy at 298.15 K (vibrations below 60 cm^-1 counted as 60): 505.7 J/(mol K)
Rotational constants (GHz): 0.624, 0.305, 0.236